**Calculated geometry (isolated molecules, Å, at the energy minimum)**

COC(=O)[C@@H]1CS[C@@H]2Oc3oncc3[C@@H]21, C9H9NO4S:

Rotational constants (GHz): 0.803, 0.484, 0.336

24
C9H9NO4S
C -0.463 -2.002 1.560
C 1.913 2.920 -1.186
H -2.369 0.943 -1.394
H 1.295 0.272 1.731
S 1.202 -2.518 1.102
C -1.960 -1.939 -0.050
N -3.081 -0.967 -1.660
C -2.331 -0.076 -1.047
O -0.305 2.021 -0.117
C 0.755 0.057 0.806
H 1.584 3.736 -0.549
O -2.834 -2.216 -0.990
C 1.504 -1.054 0.080
C -0.633 -0.486 1.152
H 1.122 -1.201 -0.929
H 1.262 2.858 -2.054
O 1.887 1.683 -0.460
C 0.685 1.352 0.030
H -0.627 -2.210 2.611
H 2.944 3.057 -1.488
C -1.573 -0.651 -0.001
H 2.574 -0.874 0.038
H -1.074 0.088 1.966
O -1.479 -2.794 0.848

COC(=O)[C@@H]1CS[C@@H]2Oc3oncc3[C@H]21, C9H9NO4S:

Rotational constants (GHz): 0.837, 0.405, 0.281

24
C9H9NO4S
C 0.356 1.716 1.095
C 0.320 -0.737 -0.149
C -0.016 0.274 0.918
S 0.189 -1.956 2.342
O -0.199 -1.506 -2.307
O -1.138 0.432 -1.665
C -0.427 -0.513 -1.438
N 0.485 3.893 1.714
H -1.949 -1.310 -3.408
C -0.876 -1.366 -3.564
C 0.580 1.829 2.430
H 1.828 -0.264 1.890
H -0.540 -0.465 -4.071
H 1.389 -0.738 -0.374
H -0.614 -2.249 -4.134
C 0.267 3.073 0.708
O 0.598 0.712 3.184
C -0.073 -2.088 0.511
H -1.128 -2.299 0.341
H 0.075 3.509 -0.258
H -1.088 0.170 1.122
O 0.685 3.061 2.868
C 0.759 -0.266 2.119
H 0.517 -2.912 0.125

COC(=O)[C@@H]1CS[C@H]2Oc3oncc3[C@@H]21, C9H9NO4S:

Rotational constants (GHz): 0.683, 0.554, 0.345

24
C9H9NO4S
H 2.673 -1.613 -0.396
C -0.573 2.244 -1.093
C -0.016 0.065 -1.187
O -1.420 3.239 -0.975
C -2.396 1.362 -0.377
C 0.585 -1.063 0.959
H -0.195 -0.175 -2.240
H 1.470 1.178 -0.082
O -0.614 -1.323 1.492
C 1.951 -1.370 -1.170
H 1.950 -2.149 -1.927
S 2.489 0.195 -2.006
H 0.010 -1.786 3.418
H -0.092 -2.059 -0.782
C -0.690 -1.128 2.912
C 0.536 -1.203 -0.545
N -2.635 2.652 -0.490
O 1.549 -0.728 1.599
C -1.065 1.034 -0.723
H -3.201 0.738 -0.026
C 1.173 1.030 -1.123
H -0.457 -0.096 3.159
H -1.711 -1.368 3.183
O 0.678 2.320 -1.580

CC(C)C1CCN(CO)CC1, C9H19NO:

Rotational constants (GHz): 2.659, 0.524, 0.492

30
C9H19NO
C -0.296 0.055 3.476
H -0.246 1.823 -2.863
C -0.388 -0.142 -0.797
C -0.413 1.160 1.350
H -0.283 2.017 -0.607
N 0.048 -0.014 2.076
H 2.067 -0.987 -1.893
H -1.698 0.829 -2.991
H -0.359 -2.269 -0.419
H -1.358 -0.152 3.659
O 0.406 -0.909 4.221
H -0.311 -1.217 -2.621
H -0.135 -2.081 2.060
H 1.123 -1.435 0.049
C -0.463 -1.234 1.460
H -0.403 0.668 -4.178
H 1.171 1.169 -0.078
H -0.071 1.068 3.822
C 0.034 -1.353 0.030
H 1.973 0.754 -2.164
H -1.516 1.220 1.355
C 0.080 1.128 -0.089
H -0.036 2.049 1.859
H 1.331 -0.813 3.981
C 0.047 -0.245 -2.266
H -1.486 -0.124 -0.798
C -0.616 0.830 -3.122
H -1.567 -1.228 1.467
H 1.804 -0.357 -3.515
C 1.560 -0.210 -2.463

ONc1nc(Cl)c(F)nc1C#COC(F)(F)F, C7H2ClF4N3O2:

Rotational constants (GHz): 1.170, 0.167, 0.151

19
C7H2ClF4N3O2
O -0.930 2.999 -1.136
N 0.402 -2.727 0.605
F -1.676 3.207 0.956
F -1.448 4.927 -0.320
C 0.054 -1.447 0.504
C 1.024 -3.281 -0.413
Cl 1.462 -4.933 -0.319
C -0.495 1.768 -0.962
F 1.991 -3.085 -2.550
H -0.844 0.933 1.876
F 0.284 3.935 0.483
C 0.336 -0.705 -0.655
H -0.638 -1.578 2.345
O -0.141 0.299 2.042
C -0.101 0.643 -0.818
C -0.935 3.769 0.007
N -0.684 -0.927 1.571
N 1.003 -1.273 -1.669
C 1.337 -2.525 -1.546

O=[N+]([O-])c1cc(S(=O)(=O)N[C@@H]2CC[C@@H]3CCC[C@@H]32)n[nH]1, C11H16N4O4S:

Rotational constants (GHz): 0.418, 0.230, 0.180

36
C11H16N4O4S
C -1.347 1.150 0.252
H 2.219 -2.262 -2.017
N 2.335 -0.207 -4.203
H -0.561 3.143 -0.014
H -2.172 3.135 0.705
H -1.966 -1.386 0.362
C 1.373 -1.700 -2.363
O 3.468 -0.634 -4.066
H -2.161 0.700 0.829
H -0.196 -1.637 3.255
O -1.768 -3.424 -1.107
C -0.083 -0.906 1.201
N 0.048 -0.307 -3.453
C 0.504 1.384 1.860
N -0.759 -0.917 -2.589
H -0.125 3.417 2.411
O 0.550 -3.504 -0.183
H -1.392 -0.410 2.839
H -1.298 2.158 2.775
H 1.618 0.008 3.126
H -1.577 1.009 -0.803
H 0.691 0.586 -0.189
C -0.553 2.486 2.045
S -0.592 -2.783 -0.635
C -1.218 2.611 0.677
H -0.295 0.381 -4.102
C 0.001 0.531 0.654
C 1.319 -0.747 -3.350
O 1.974 0.648 -5.006
C 0.606 0.410 3.048
H 0.371 0.892 3.996
H 0.885 -1.398 1.093
C -0.355 -0.721 2.691
N -1.054 -1.781 0.547
C 0.038 -1.761 -1.929
H 1.471 1.836 1.642